Calculated molecules in contact (isolated molecules, best geometry found, against the relaxed molecules far apart, machine-learned potential, ±0.1 kcal/mol):

pair	interaction energy (kcal/mol)	closest contact
C=C/C=C/C[SiH3] with CS (methanethiol)	-3.6	C···H 2.81 Å
N#CCC(=N)N with Oc1ccccc1 (phenol)	-11.5	N···H 1.83 Å